**Geometry, computed (isolated molecules, Å, at the energy minimum)**

22
C7H13FO
C -0.28 -2.02 0.60
H 1.45 -1.75 -0.60
C 0.01 -0.98 1.67
H 0.07 -2.41 -1.47
H 1.42 0.76 0.05
H -1.12 2.20 -0.77
F -1.66 -2.08 0.42
C -0.35 0.42 1.20
H 0.44 3.36 -2.02
H 0.51 -0.02 -2.11
H -1.08 -0.22 -1.38
C 0.37 -1.67 -0.72
C -0.04 2.17 -0.55
C -0.00 -0.26 -1.18
H -1.44 0.48 1.06
H -0.53 -1.24 2.58
H 0.03 -3.01 0.93
O 0.71 2.49 -1.72
C 0.34 0.77 -0.11
H 0.17 2.88 0.25
H 1.08 -1.03 1.90
H -0.09 1.15 1.97

Structure: OC[C@@H]1CC[C@H](F)CC1

38
C12H22O3S
O -2.29 0.96 0.18
S 1.04 2.92 0.84
C -1.67 0.36 -0.66
H -1.19 3.09 -0.00
H 2.21 1.07 -1.24
H -0.49 -2.14 -0.98
H -3.98 -1.41 -2.03
H -0.68 -2.46 1.96
C 0.44 -2.28 -0.43
C -3.65 -0.72 -1.26
H -0.56 -0.80 2.52
C -0.09 2.01 -1.52
H 1.62 -2.69 1.95
C -0.20 0.55 -0.99
C -0.63 -1.43 1.63
O 3.23 0.63 0.49
H 1.27 -2.23 -1.14
H -0.88 2.15 -2.26
H 0.02 -0.11 -1.83
H -0.03 4.07 -0.91
C 0.59 -1.27 0.72
H -0.40 1.22 1.68
C -0.20 3.09 -0.46
H 2.72 -1.74 0.96
H -1.58 -1.21 1.14
H 1.99 -1.02 2.39
H 2.48 -0.63 -0.90
C 1.81 -1.69 1.55
C 0.62 1.22 1.31
H -3.82 -1.13 -0.27
C 2.21 0.32 -0.45
O -2.25 -0.53 -1.49
H 0.43 -3.28 -0.01
H 3.18 1.58 0.63
H 0.85 2.13 -2.06
H 1.30 0.97 2.13
C 0.78 0.20 0.17
H -4.18 0.23 -1.35

Structure: COC(=O)[C@H]1CCSC[C@@]1(CO)C(C)(C)C

33
C13H17NOS
H -2.44 -1.06 1.62
C -0.21 1.57 3.60
H -2.11 1.02 -3.12
C 1.88 -2.15 1.25
H -1.92 0.97 0.38
C 0.18 1.28 -2.67
H 1.28 -0.12 -3.87
H 1.21 -0.04 -1.15
H 0.59 2.17 3.17
C -1.76 -1.14 0.77
C -2.00 0.04 -0.18
H 2.59 -2.88 0.90
H 0.17 1.05 4.48
H -1.06 2.19 3.87
H -1.99 -2.07 0.24
H 0.50 1.44 -0.48
H 2.14 1.39 -3.55
C 1.17 0.96 -3.77
N 1.41 -0.25 2.62
H 0.04 2.36 -2.59
H -3.01 -0.03 -0.59
C 0.55 -2.16 0.80
C -0.34 -1.22 1.26
C 0.40 0.68 -1.25
H 3.27 -1.12 2.52
C 0.16 -0.28 2.19
C -1.20 0.62 -2.69
H 0.83 1.36 -4.73
S -1.08 -1.19 -2.60
O -0.72 0.64 2.65
H 0.22 -2.90 0.09
C 2.25 -1.18 2.15
C -1.01 0.08 -1.31

Structure: COc1ncccc1CC[C@]12C[C@@H](C)[C@H]1S2

29
C8H17NO2S
H -2.56 -0.25 0.21
C -2.16 -0.62 -0.74
O -0.38 0.95 2.01
C -0.34 -1.82 0.54
C 0.19 0.43 -0.55
N -2.46 0.26 -1.87
H 0.02 0.99 -1.47
C 1.98 -0.87 0.74
H 1.03 3.23 -0.26
H 1.75 -0.37 1.69
H -3.39 0.08 -2.21
H -2.62 -1.59 -0.93
S -0.37 1.58 0.71
C 1.14 -2.14 0.62
H 1.34 -2.80 1.47
H 1.95 -0.42 -1.35
H -0.69 -1.39 1.48
H -0.91 -2.74 0.37
H 1.45 -2.68 -0.28
C 0.86 2.85 0.75
H -2.45 1.22 -1.55
H 3.04 -1.11 0.75
C -0.66 -0.85 -0.61
H 2.29 0.98 -0.37
H 1.77 2.48 1.20
C 1.68 0.08 -0.42
H 0.42 3.63 1.37
O -1.58 2.20 0.23
H -0.33 -1.32 -1.54

Structure: CS(=O)(=O)[C@H]1CCCC[C@H]1CN

29
C8H17NO2S
H 0.84 -1.18 1.91
H -0.47 2.01 -2.24
H 2.59 1.05 0.76
N -1.84 -1.19 1.68
H 2.28 -1.84 -0.17
H -2.41 -1.30 2.51
C -1.44 1.67 -1.87
H 3.17 -0.38 1.62
H 3.36 -0.64 -0.87
C 2.40 -0.77 -0.36
H -0.26 -1.51 -0.36
H 1.26 -0.87 -2.21
C -1.46 0.21 1.51
H -2.21 1.87 -2.61
H -2.24 0.79 1.01
H 1.01 0.45 2.56
C 1.27 -0.30 -1.27
C 1.03 -0.14 1.63
H -2.40 -1.48 0.89
C -0.08 -0.45 -0.57
H -1.30 0.65 2.50
H -1.69 2.12 -0.92
H 0.03 1.39 0.52
S -1.41 -0.09 -1.72
O -2.66 -0.49 -1.11
O -1.06 -0.64 -3.00
C -0.13 0.33 0.75
C 2.38 -0.01 0.95
H 1.43 0.75 -1.53

Structure: CS(=O)(=O)[C@H]1CCCC[C@@H]1CN